Calculated heats of reaction (isolated molecules, 298.15 K, ±2 kJ/mol)

| reaction | type | ΔH (kJ/mol) | Gibbs energy of reaction (kJ/mol) |
| --- | --- | --- | --- |
| O=C1CC1S + chlorine, ClCl = O=C1CC1(S)Cl + hydrogen chloride, Cl | chlorination of a saturated carbon | -108.6 | -105.8 |
| O=C1CC1S + methanol, CO = COC1(O)CC1S | addition of methanol to the carbonyl group | -92.6 | -36.9 |
| O=C1CC1S + chlorine, ClCl = O=C1C(S)C1Cl + hydrogen chloride, Cl | chlorination of a saturated carbon | -100.6 | -100.0 |
| O=C1CC1S + water, O = OC1(O)CC1S | hydration of the carbonyl group | -70.4 | -21.4 |